**Geometry, computed (gas phase, Å, at the energy minimum)**

18
C5H6F4OS2
F -1.71 -0.30 3.54
C -0.17 0.08 0.46
H -1.11 0.14 -0.08
S 0.70 1.68 0.40
H 1.59 -1.15 0.48
C 0.98 1.75 -1.38
C 0.93 -0.94 -1.58
F -2.22 1.10 1.98
F -0.07 -2.22 0.08
C 0.67 -1.06 -0.09
H -0.01 -0.85 -2.12
C -1.68 -0.09 2.24
S 2.02 0.43 -2.02
F -2.46 -1.00 1.65
H 0.02 1.77 -1.91
O -0.40 -0.18 1.84
H 1.43 -1.85 -1.92
H 1.49 2.69 -1.57

Structure: F[C@H]1CSCS[C@@H]1OC(F)(F)F

23
C12H9FS
H 1.89 3.09 -2.36
C -1.67 0.28 -1.18
C 0.55 0.62 -0.31
C 1.34 -0.67 1.66
C 1.08 -1.61 2.63
H -2.44 0.52 -1.90
H -0.37 -3.00 3.45
H -2.86 -1.17 -0.16
H -0.37 1.84 -3.20
H 1.84 -1.87 3.35
H 2.30 -0.18 1.62
C 0.35 -0.34 0.71
C 1.49 2.09 -2.16
F 2.00 1.25 -3.14
C -1.91 -0.66 -0.20
S 2.03 1.56 -0.53
C -0.92 -0.99 0.75
C -0.43 0.93 -1.23
C -1.15 -1.95 1.76
H -0.44 2.97 -1.85
H -2.11 -2.45 1.80
C -0.03 2.02 -2.18
C -0.18 -2.26 2.68

Structure: F[C@H]1Cc2ccc3ccccc3c2S1

41
C13H19F2N5O2
N -2.39 0.46 0.73
H 0.47 -4.96 -0.29
C 1.30 -0.77 -0.89
F -3.88 2.23 1.24
H -3.13 -0.22 0.60
N 0.91 4.52 -2.07
H -2.06 4.46 0.71
H 3.33 -1.46 -0.70
C -1.77 1.12 -0.39
H 1.60 -0.32 -1.85
C 0.55 -2.09 -1.19
H 1.70 -4.93 1.77
C -1.94 3.71 -0.08
C -0.88 4.18 -1.01
H -0.40 -1.86 -1.66
H 1.14 -2.69 -1.89
N 0.34 3.75 -1.08
C 2.59 -0.97 -0.06
C -1.58 2.37 0.51
C -2.61 1.69 1.43
H -2.45 1.67 2.50
C 0.43 -2.81 0.13
H -0.87 -4.54 0.81
H 3.43 -1.97 1.67
F -2.65 1.37 -1.41
H 0.97 1.19 -0.09
C 0.42 0.25 -0.20
N 0.11 5.34 -2.55
H 0.11 -0.09 0.79
H 2.42 -3.55 0.01
O -1.13 5.15 -1.87
C 2.45 -1.81 1.23
N 1.13 -4.11 1.60
H 3.01 0.02 0.18
H -0.60 2.39 0.96
O -0.74 0.48 -1.00
C 1.78 -3.07 0.76
C 0.13 -4.27 0.49
H -0.15 -2.20 0.83
H -2.89 3.66 -0.62
H 1.82 -1.30 1.97

Structure: F[C@H]1N[C@](F)(OC[C@H]2CC[C@H]3NC[C@@H]3C2)[C@H]1Cc1nnno1

41
C13H19F2N5O2
C -0.37 -0.72 3.54
H 0.34 0.82 1.35
H -1.90 -1.11 2.06
C -0.37 0.02 1.10
N 1.30 -0.74 -3.66
C 1.39 1.66 -3.00
F -1.85 0.19 -2.67
C -1.26 0.51 -0.02
N -0.09 -2.87 3.51
H -0.14 3.85 -2.42
C -1.22 -0.30 2.33
O 2.81 -0.13 -2.20
C -1.07 1.24 -2.27
C -0.74 3.16 -3.00
N -1.80 2.49 -2.29
H -1.85 0.55 2.61
C 1.39 -1.62 1.79
H -1.94 -0.27 -0.34
H -2.17 2.88 -1.44
H 1.87 -2.58 1.56
H -0.35 1.46 -4.31
H -0.70 -1.97 5.33
H 2.20 -0.88 1.82
N 2.05 -1.84 -3.28
H -0.09 0.15 4.14
N 2.93 -1.54 -2.45
C 0.77 -1.69 3.17
F -1.19 3.85 -4.10
H -2.04 -2.10 4.17
C -0.97 -1.93 4.28
H -1.84 1.38 0.31
H 1.56 -1.65 3.93
C 1.81 0.24 -2.98
H 1.62 2.10 -2.03
H 1.97 2.19 -3.76
H -0.31 -2.04 0.51
H -0.59 -3.15 2.67
H 0.94 -1.06 -0.23
C -0.09 1.80 -3.31
C 0.41 -1.23 0.70
O -0.42 0.89 -1.11

Structure: F[C@H]1N[C@](F)(OC[C@@H]2CC[C@@H]3NC[C@@H]3C2)[C@@H]1Cc1nnno1

21
C7H12FN
H 1.74 -1.22 -1.94
F 1.52 1.04 -0.72
H 0.39 -1.75 1.85
C -0.78 0.44 -0.62
H -1.23 1.52 2.22
H 1.57 -2.56 -0.20
H -1.58 0.03 -1.23
H 0.44 1.58 1.61
C 0.70 -1.91 -0.28
H 1.44 -0.51 1.17
C 0.51 0.28 -1.39
C -1.04 1.83 -0.01
C -0.59 1.29 1.37
H -2.09 2.10 -0.03
H -1.58 -0.65 1.09
C -0.65 -0.15 0.81
H -0.45 2.66 -0.42
H 0.47 0.72 -2.39
N 0.85 -1.08 -1.48
C 0.53 -1.09 0.99
H -0.17 -2.56 -0.40

Structure: F[C@H]1NCC[C@H]2CC[C@H]21

21
C7H12FN
H 1.93 -0.94 -1.20
H 0.10 -2.47 -0.81
C -0.14 -1.40 -0.87
H -2.21 -0.82 1.26
C 0.97 -0.68 -1.65
C 0.65 1.47 -0.43
C -0.45 0.78 0.33
H 1.46 1.22 -2.26
N 0.77 0.78 -1.67
H 0.05 0.90 2.45
H 0.50 2.53 -0.62
H 0.98 -1.01 -2.68
C -1.19 -0.71 1.63
C -0.16 -0.71 0.48
H -1.61 1.48 2.14
H -1.36 0.89 -0.27
F 1.84 1.40 0.34
H -1.03 -1.39 2.46
H 0.82 -0.81 0.94
H -1.10 -1.29 -1.38
C -0.83 0.79 1.82

Structure: F[C@H]1NCC[C@@H]2CC[C@H]21